**Computed electron affinities of radicals (isolated molecules, 298.15 K, ±0.6 kcal/mol)**

radical: anion, electron affinity (kcal/mol)
[O]B(O)c1ccc(CF)cc1: [O-]B(O)c1ccc(CF)cc1, 79.9
[CH2]C(=O)OCOOC: [CH2-]C(=O)OCOOC, 48.6
CC(C)(C)c1cc([NH])nc(C=O)n1: CC(C)(C)c1cc([NH-])nc(C=O)n1, 70.4
[O]C(=O)n1c(F)nc(CCO)c1Cc1nnon1: O=C([O-])n1c(F)nc(CCO)c1Cc1nnon1, 115.6
[O]CCc1nc(F)n(C(=O)O)c1Cc1nnon1: O=C(O)n1c(F)nc(CC[O-])c1Cc1nnon1, 60.8
[O]CCCC=Cc1ccco1: [O-]CCCC=Cc1ccco1, 46.8
[CH2]C(=O)c1cccc(C(=O)NCCO)c1: [CH2-]C(=O)c1cccc(C(=O)NCCO)c1, 57.7
CC(=O)c1cccc(C(=O)[N]CCO)c1: CC(=O)c1cccc(C(=O)[N-]CCO)c1, 80.9
CC(=O)c1cccc(C(=O)NCC[O])c1: CC(=O)c1cccc(C(=O)NCC[O-])c1, 66.3
CN(C[NH])C(=O)CC=O: CN(C[NH-])C(=O)CC=O, 41.4
CN(CN)C(=O)[CH]C=O: CN(CN)C(=O)[CH-]C=O, 61.7
[NH]C(=O)c1[nH]c2ccc(O)c(OB(O)O)c2c1N: [NH-]C(=O)c1[nH]c2ccc(O)c(OB(O)O)c2c1N, 61.2
NC(=O)C1=C(N)c2c(ccc(O)c2OB(O)O)[N]1: NC(=O)c1[n-]c2ccc(O)c(OB(O)O)c2c1N, 49.2
NC(=O)c1[nH]c2ccc([O])c(OB(O)O)c2c1N: NC(=O)c1[nH]c2ccc([O-])c(OB(O)O)c2c1N, 63.2
NC(=O)c1[nH]c2ccc(O)c(OB([O])O)c2c1N: NC(=O)c1[nH]c2ccc(O)c(OB([O-])O)c2c1N, 98.4
[O]CC(COC(F)(F)F)c1ccc(F)cc1: [O-]CC(COC(F)(F)F)c1ccc(F)cc1, 61.3
[CH2]C(=O)Oc1cccc(C(F)(F)F)n1: [CH2-]C(=O)Oc1cccc(C(F)(F)F)n1, 59.8